# Geometry, computed (gas phase, Å, at the energy minimum)

## C=C(C)CC(=N)Cc1ccccc1, C12H15N

Rotational constants (GHz): 1.836, 0.392, 0.374

28
C12H15N
C 0.6393 -1.6019 1.3361
H 0.9821 -0.7092 1.8438
H -0.5842 -4.7800 -0.4739
C -0.2416 -3.8915 0.0372
H -1.5820 2.3273 -1.6663
C -0.7529 0.5666 -0.8507
C 1.3359 3.3696 -0.7818
H 0.6827 -2.8076 3.1086
C 0.0283 -3.9317 1.4004
H 0.8313 -0.4578 -1.8169
H 1.3005 0.3573 -0.3453
H 1.8416 4.0382 -0.0985
H -0.0197 1.8731 -2.3777
C -0.5986 3.2063 0.7695
C 0.3759 -1.5509 -0.0325
H -0.8365 2.3008 1.3295
H -1.8580 -0.7340 -0.0446
H -0.0091 3.8678 1.4005
H -0.2813 -2.6789 -1.7336
N -1.9016 0.2065 -0.4397
C -0.5852 1.9441 -1.4468
H -0.1027 -4.8510 1.9530
H -1.5510 3.6893 0.5462
C 0.1285 2.8764 -0.4992
C -0.0695 -2.7074 -0.6723
H 1.8404 3.1251 -1.7070
C 0.4695 -2.7832 2.0492
C 0.5179 -0.2635 -0.7873

## C=C(C)CC(=N)c1ccc(OC)cc1, C12H15NO

Rotational constants (GHz): 2.125, 0.278, 0.261

29
C12H15NO
C 0.3609 -3.9703 -0.6833
H 2.3699 1.0829 -0.8342
H 1.2327 -5.0046 1.6791
O -0.6635 4.3706 -0.9038
H -0.2992 -1.6547 1.7931
H -2.1902 4.7535 0.4481
C -0.3576 3.0852 -0.5949
H -2.7160 4.2056 -1.1637
C 0.9573 -0.9103 0.2396
H 1.6239 3.4073 -1.3291
H -1.5234 0.1942 0.6877
C 0.4168 -3.3385 0.6761
C -0.8163 0.8778 0.2402
C -1.9805 4.8023 -0.6216
C -1.2439 2.1800 -0.0244
H 0.8049 -4.9632 -0.6795
C 0.4796 0.4644 -0.0477
H 0.8840 -3.3563 -1.4180
C 0.8777 -3.9855 1.7485
H -0.9831 -1.8122 0.1849
H -2.0350 5.8328 -0.9550
N 2.1940 -1.1764 0.0646
C 1.3604 1.3981 -0.6157
H 2.3820 -2.1465 0.3155
C 0.9512 2.6856 -0.8882
H 0.9048 -3.5117 2.7205
C -0.0604 -1.9177 0.7600
H -0.6748 -4.0554 -1.0175
H -2.2560 2.4629 0.2185

## C=CC(=N)CCO, C5H9NO

Rotational constants (GHz): 5.661, 1.589, 1.323

16
C5H9NO
C -1.6407 1.1244 0.5579
H 0.4814 1.2539 0.8580
H -1.6476 1.8262 -0.2809
H -2.5057 -0.2584 -0.4188
C -0.2677 0.4811 0.6664
O -2.6755 0.1743 0.4265
C 0.1329 -0.2898 -0.5631
H 1.7223 -1.3883 -1.5553
H -0.3233 -0.9882 -2.2684
H -1.8463 1.6856 1.4677
C 1.4934 -0.8481 -0.6429
C 2.4217 -0.7369 0.3108
H 2.2296 -0.2105 1.2344
H 3.3995 -1.1778 0.1867
N -0.7251 -0.4505 -1.5022
H -0.2488 -0.1971 1.5231